**Conformers, computed (isolated molecules, atoms numbered as in the SMILES, hydrogens last, from a machine-learned potential, ±0.4 kJ/mol)**

O=C/C=N/OC(=O)CC1CC1:

| conformer | shape | relative energy (kJ/mol) |
| --- | --- | --- |
| 1 | O1-C2-C3-N4 180°; C3-N4-O5-C6 179°; N4-O5-C6-O7 -2°; O5-C6-C8-C9 167°; C6-C8-C9-C10 -86° | 0.00 |
| 2 | O1-C2-C3-N4 179°; C3-N4-O5-C6 180°; N4-O5-C6-O7 1°; O5-C6-C8-C9 -174°; C6-C8-C9-C10 156° | 0.04 |
| 3 | O1-C2-C3-N4 -180°; C3-N4-O5-C6 178°; N4-O5-C6-O7 -3°; O5-C6-C8-C9 -74°; C6-C8-C9-C10 -77° | 0.85 |
| 4 | O1-C2-C3-N4 -179°; C3-N4-O5-C6 -177°; N4-O5-C6-O7 -2°; O5-C6-C8-C9 -89°; C6-C8-C9-C10 154° | 1.16 |
| 5 | O1-C2-C3-N4 -179°; C3-N4-O5-C6 -178°; N4-O5-C6-O7 -180°; O5-C6-C8-C9 -178°; C6-C8-C9-C10 157° | 2.21 |

O=C/C=N/OC(=O)Cc1ccc(C(F)(F)F)cc1:

| conformer | shape | relative energy (kJ/mol) |
| --- | --- | --- |
| 1 | O1-C2-C3-N4 -180°; C3-N4-O5-C6 -179°; N4-O5-C6-O7 4°; O5-C6-C8-C9 83°; C6-C8-C9-C10 70° | 0.00 |
| 2 | O1-C2-C3-N4 179°; C3-N4-O5-C6 -179°; N4-O5-C6-O7 -1°; O5-C6-C8-C9 -83°; C6-C8-C9-C10 -73° | 0.08 |
| 3 | O1-C2-C3-N4 179°; C3-N4-O5-C6 176°; N4-O5-C6-O7 1°; O5-C6-C8-C9 79°; C6-C8-C9-C10 -105° | 0.28 |
| 4 | O1-C2-C3-N4 179°; C3-N4-O5-C6 -176°; N4-O5-C6-O7 -179°; O5-C6-C8-C9 74°; C6-C8-C9-C10 56° | 1.53 |
| 5 | O1-C2-C3-N4 -179°; C3-N4-O5-C6 -180°; N4-O5-C6-O7 -2°; O5-C6-C8-C9 168°; C6-C8-C9-C10 75° | 1.72 |

O=C/C=N/OC(=O)Cc1cccs1:

| conformer | shape | relative energy (kJ/mol) |
| --- | --- | --- |
| 1 | O1-C2-C3-N4 180°; C3-N4-O5-C6 178°; N4-O5-C6-O7 3°; O5-C6-C8-C9 77°; C6-C8-C9-C10 87° | 0.00 |
| 2 | O1-C2-C3-N4 -180°; C3-N4-O5-C6 -178°; N4-O5-C6-O7 6°; O5-C6-C8-C9 79°; C6-C8-C9-C10 85° | 0.08 |
| 3 | O1-C2-C3-N4 -179°; C3-N4-O5-C6 -177°; N4-O5-C6-O7 -2°; O5-C6-C8-C9 -65°; C6-C8-C9-C10 115° | 0.97 |
| 4 | O1-C2-C3-N4 -180°; C3-N4-O5-C6 -174°; N4-O5-C6-O7 -178°; O5-C6-C8-C9 75°; C6-C8-C9-C10 58° | 1.24 |

O=C/C=N\OC(=O)Cc1cccs1:

| conformer | shape | relative energy (kJ/mol) |
| --- | --- | --- |
| 1 | O1-C2-C3-N4 177°; C3-N4-O5-C6 169°; N4-O5-C6-O7 -2°; O5-C6-C8-C9 59°; C6-C8-C9-C10 83° | 0.00 |
| 2 | O1-C2-C3-N4 179°; C3-N4-O5-C6 169°; N4-O5-C6-O7 -3°; O5-C6-C8-C9 48°; C6-C8-C9-C10 83° | 0.10 |
| 3 | O1-C2-C3-N4 -178°; C3-N4-O5-C6 -175°; N4-O5-C6-O7 -176°; O5-C6-C8-C9 77°; C6-C8-C9-C10 66° | 1.44 |
| 4 | O1-C2-C3-N4 -180°; C3-N4-O5-C6 -175°; N4-O5-C6-O7 -175°; O5-C6-C8-C9 75°; C6-C8-C9-C10 -112° | 1.98 |

O=CCC(=O)O/N=C\B(O)O:

| conformer | shape | relative energy (kJ/mol) |
| --- | --- | --- |
| 1 | O1-C2-C3-C4 -5°; C2-C3-C4-O5 108°; C3-C4-O6-N7 -1°; C4-O6-N7-C8 172°; N7-C8-B9-O10 180° | 0.00 |
| 2 | O1-C2-C3-C4 17°; C2-C3-C4-O5 114°; C3-C4-O6-N7 -175°; C4-O6-N7-C8 -154°; N7-C8-B9-O10 -159°; hydrogen bond O11-H···O1 1.96 Å | 0.01 |
| 3 | O1-C2-C3-C4 -3°; C2-C3-C4-O5 108°; C3-C4-O6-N7 0°; C4-O6-N7-C8 174°; N7-C8-B9-O10 179° | 15.15 |
| 4 | O1-C2-C3-C4 133°; C2-C3-C4-O5 -3°; C3-C4-O6-N7 0°; C4-O6-N7-C8 -180°; N7-C8-B9-O10 0° | 17.05 |

17
O=CCC(=O)O/N=C\B(O)O conformer 1, 0.00 kJ/mol
O 0.01 -2.34 -1.31
C 1.10 -1.92 -1.60
C 2.01 -1.19 -0.64
C 1.35 -0.95 0.69
O 1.63 -1.51 1.71
O 0.36 -0.01 0.74
N 0.09 0.63 -0.50
C -0.95 1.37 -0.41
B -1.92 1.62 0.82
O -2.93 2.49 0.57
O -1.80 1.04 2.03
H 1.52 -2.07 -2.61
H 2.89 -1.81 -0.46
H 2.33 -0.26 -1.10
H -1.15 1.87 -1.35
H -3.50 2.60 1.33
H -1.04 0.44 2.08

17
O=CCC(=O)O/N=C\B(O)O conformer 2, 0.01 kJ/mol
O -1.71 1.20 0.62
C -1.35 2.16 -0.03
C -0.31 2.13 -1.12
C -0.00 0.75 -1.65
O -0.23 0.37 -2.76
O 0.56 0.02 -0.66
N 1.00 -1.27 -1.11
C 1.01 -2.09 -0.13
B 0.56 -1.89 1.38
O 1.11 -2.80 2.23
O -0.32 -0.98 1.84
H -1.79 3.15 0.16
H 0.59 2.59 -0.71
H -0.65 2.75 -1.95
H 1.40 -3.05 -0.43
H 0.80 -2.67 3.13
H -0.67 -0.36 1.20

17
O=CCC(=O)O/N=C\B(O)O conformer 3, 15.15 kJ/mol
O 0.14 1.70 2.05
C -0.86 1.08 2.31
C -1.02 -0.41 2.12
C 0.19 -1.03 1.49
O 0.98 -1.73 2.05
O 0.42 -0.77 0.16
N -0.56 0.06 -0.44
C -0.22 0.37 -1.64
B 1.08 -0.02 -2.48
O 1.19 0.44 -3.76
O 2.08 -0.77 -2.00
H -1.75 1.59 2.74
H -1.14 -0.87 3.10
H -1.92 -0.59 1.53
H -0.99 1.00 -2.08
H 0.45 0.97 -4.05
H 1.93 -1.04 -1.09

17
O=CCC(=O)O/N=C\B(O)O conformer 4, 17.05 kJ/mol
O 3.39 -0.41 -2.89
C 2.21 -0.20 -2.79
C 1.45 -0.48 -1.51
C 0.56 0.69 -1.16
O 0.51 1.71 -1.77
O -0.24 0.58 -0.06
N -0.12 -0.67 0.62
C -0.89 -0.70 1.64
B -1.91 0.38 2.21
O -2.11 1.59 1.65
O -2.62 0.09 3.33
H 1.62 0.19 -3.63
H 2.14 -0.70 -0.70
H 0.83 -1.37 -1.65
H -0.79 -1.66 2.14
H -1.57 1.72 0.87
H -2.45 -0.78 3.69

O=CCC(=O)O/N=C/Br:

| conformer | shape | relative energy (kJ/mol) |
| --- | --- | --- |
| 1 | O1-C2-C3-C4 3°; C2-C3-C4-O5 -109°; C3-C4-O6-N7 0°; C4-O6-N7-C8 -171° | 0.00 |
| 2 | O1-C2-C3-C4 143°; C2-C3-C4-O5 45°; C3-C4-O6-N7 -178°; C4-O6-N7-C8 -173° | 1.32 |
| 3 | O1-C2-C3-C4 -144°; C2-C3-C4-O5 -41°; C3-C4-O6-N7 178°; C4-O6-N7-C8 180° | 1.35 |
| 4 | O1-C2-C3-C4 -136°; C2-C3-C4-O5 0°; C3-C4-O6-N7 2°; C4-O6-N7-C8 -177° | 1.65 |

13
O=CCC(=O)O/N=C/Br conformer 1, 0.00 kJ/mol
O -1.98 0.68 0.29
C -1.57 0.47 -0.82
C -0.15 0.75 -1.26
C 0.72 1.25 -0.14
O 1.12 2.36 -0.04
O 1.08 0.35 0.83
N 0.57 -0.95 0.62
C 0.80 -1.65 1.65
Br 0.25 -3.42 1.66
H -2.23 0.07 -1.60
H -0.17 1.53 -2.02
H 0.25 -0.16 -1.71
H 1.29 -1.28 2.54

13
O=CCC(=O)O/N=C/Br conformer 2, 1.32 kJ/mol
O 0.49 -3.49 0.42
C -0.10 -2.62 -0.18
C -0.59 -1.35 0.49
C -0.45 -0.17 -0.43
O -0.75 -0.15 -1.58
O 0.09 0.88 0.27
N 0.19 2.05 -0.53
C 0.83 2.91 0.14
Br 1.13 4.58 -0.62
H -0.32 -2.70 -1.26
H -1.66 -1.48 0.68
H -0.08 -1.21 1.44
H 1.23 2.76 1.14

13
O=CCC(=O)O/N=C/Br conformer 3, 1.35 kJ/mol
O -2.90 -0.84 -1.94
C -2.28 -1.01 -0.92
C -1.52 0.11 -0.24
C -0.25 -0.41 0.37
O -0.13 -1.44 0.96
O 0.76 0.50 0.16
N 1.98 0.08 0.76
C 2.84 0.98 0.51
Br 4.57 0.73 1.17
H -2.25 -1.98 -0.42
H -2.14 0.47 0.58
H -1.34 0.92 -0.94
H 2.66 1.88 -0.05

13
O=CCC(=O)O/N=C/Br conformer 4, 1.65 kJ/mol
O -1.66 1.69 2.52
C -0.58 1.31 2.12
C -0.39 0.73 0.74
C 0.48 -0.49 0.80
O 0.96 -0.95 1.79
O 0.75 -1.14 -0.38
N 0.17 -0.52 -1.51
C 0.43 -1.22 -2.53
Br -0.19 -0.66 -4.19
H 0.32 1.40 2.74
H 0.08 1.48 0.10
H -1.36 0.50 0.30
H 1.00 -2.14 -2.51